# Bond dissociation enthalpies of CC(N)C(=O)NCC(C)(C)C (calculated, isolated molecules, 298.15 K, ±0.02 eV)

bond: radicals formed, bond dissociation enthalpy (eV)
- N-H: CC(N)C(=O)[N]CC(C)(C)C + hydrogen atom ([H]), 4.717
- C-H: [CH2]C(C)(C)CNC(=O)C(C)N + hydrogen atom ([H]), 4.447
- C-H: [CH2]C(N)C(=O)NCC(C)(C)C + hydrogen atom ([H]), 4.431
- N-H: CC([NH])C(=O)NCC(C)(C)C + hydrogen atom ([H]), 4.358
- C-N: CC(N)C([NH])=O + [CH2]C(C)(C)C, 4.324
- C-N: CC(N)[C]=O + CC(C)(C)C[NH], 4.264
- C-H: CC(N)C(=O)N[CH]C(C)(C)C + hydrogen atom ([H]), 4.087
- C-C: C[C](C)CNC(=O)C(C)N + methyl radical ([CH3]), 3.836
- C-H: C[C](N)C(=O)NCC(C)(C)C + hydrogen atom ([H]), 3.614
- C-C: C[CH]N + CC(C)(C)CN[C]=O, 3.595
- C-N: C[CH]C(=O)NCC(C)(C)C + amino radical ([NH2]), 3.588
- C-C: [CH2]NC(=O)C(C)N + tert-butyl radical (C[C](C)C), 3.523
- C-C: methyl radical ([CH3]) + CC(C)(C)CNC(=O)[CH]N, 3.363